## Geometry (calculated, isolated molecules, Å, at the energy minimum)

### CN(C)c1c(CN)cccc1C1CC1, C12H18N2

Rotational constants (GHz): 0.978, 0.618, 0.431

32
CN(C)c1c(CN)cccc1C1CC1 C12H18N2
H 2.909 2.342 -0.486
H -0.320 -1.895 2.158
H 0.095 3.056 -2.330
H -1.513 -3.021 1.364
C 2.319 1.438 -0.403
H -1.036 1.390 1.889
C 0.613 -3.313 0.743
C 2.938 0.195 -0.460
H 0.429 -4.308 0.370
C 0.287 2.905 -0.309
H -2.381 -1.208 -0.377
C 0.782 -0.886 -0.178
H 4.009 0.121 -0.585
N -1.249 0.574 -0.023
H -1.217 2.467 -1.577
H -2.699 1.277 1.299
C 0.939 1.542 -0.265
C 0.159 0.375 -0.152
H -1.704 -0.402 -1.807
H -3.080 0.307 -0.956
H -1.864 -0.176 1.874
H 1.578 -3.169 1.205
C -1.734 0.769 1.331
H -0.594 -2.444 -0.860
C 0.017 -2.159 -0.014
H -0.373 3.046 0.545
C -2.142 -0.237 -0.824
H 2.638 -1.924 -0.397
C 2.167 -0.951 -0.356
N -0.495 3.174 -1.516
H 1.066 3.664 -0.232
C -0.542 -2.548 1.328

### CN(C)c1c(CO)cccc1-c1ccccc1, C15H17NO

Rotational constants (GHz): 0.859, 0.347, 0.286

34
CN(C)c1c(CO)cccc1-c1ccccc1 C15H17NO
C 0.847 2.297 -0.198
H 0.226 2.860 0.496
C 0.037 0.327 0.992
C -2.002 -0.945 2.439
H 2.121 -0.802 -0.109
H -0.448 -1.857 -4.846
H 1.609 0.100 -1.546
H -1.456 0.931 -1.754
H 2.236 1.188 2.017
C -0.156 -2.539 -2.830
C -0.247 -2.215 -1.481
H 0.542 2.635 2.690
H 0.470 1.622 4.125
H -2.784 -1.440 2.996
H -2.416 -1.985 0.608
C -0.174 0.637 2.350
C -1.195 0.007 3.051
C 1.994 0.194 -0.526
C 0.721 1.621 3.066
H -1.292 0.364 -4.152
C -0.793 -0.615 0.363
H 2.971 0.677 -0.575
C -0.691 -0.954 -1.080
H 1.781 2.840 -0.345
C -0.520 -1.608 -3.797
H 0.201 -3.516 -3.125
N 1.141 0.982 0.353
O 2.093 1.294 2.969
C -1.790 -1.255 1.106
H 0.329 2.239 -1.162
C -0.989 -0.358 -3.407
H 0.044 -2.936 -0.728
C -1.076 -0.035 -2.057
H -1.337 0.247 4.097

### CN(C)c1c(CO)cccc1C1CC1, C12H17NO

Rotational constants (GHz): 0.978, 0.629, 0.432

31
CN(C)c1c(CO)cccc1C1CC1 C12H17NO
H -1.902 1.767 -2.381
C 0.460 -2.970 -0.048
C 0.958 2.116 -0.255
H -2.433 0.529 -1.152
H 0.343 0.728 -2.476
C 1.119 -0.546 2.789
H -0.142 -2.503 -2.048
H 1.483 -1.369 3.402
C -1.496 -0.354 -2.946
H -1.390 -0.115 -3.993
H -0.653 2.645 1.789
C -0.429 0.133 -2.007
O 2.153 0.418 2.741
H 1.271 3.017 0.275
H -1.235 0.993 2.020
H 1.837 1.666 -0.711
H -1.628 1.868 0.530
H -1.953 -1.310 -2.740
C 0.025 -0.727 -0.872
H 0.508 -4.035 -0.225
C 0.099 -2.108 -1.071
H 1.065 -3.111 2.006
N 0.385 1.193 0.710
C -0.853 1.699 1.286
H 1.828 1.064 2.098
C 0.371 -0.206 0.388
H 0.260 2.416 -1.042
C -1.795 0.766 -1.990
H 0.236 -0.134 3.292
C 0.770 -2.451 1.201
C 0.739 -1.080 1.428